**Conformers (computed, gas phase, atoms numbered as in the SMILES, hydrogens last, ±0.4 kJ/mol)**

**C=CCN(C)/C=C\CCO**

{"conformer": "1", "shape": "C1-C2-C3-N4 -125°; C2-C3-N4-C5 72°; C3-N4-C6-C7 77°; C6-C7-C8-C9 68°; C7-C8-C9-O10 -75°", "energy_above_the_lowest_kj_per_mol": 0.00}
{"conformer": "2", "shape": "C1-C2-C3-N4 -119°; C2-C3-N4-C5 66°; C3-N4-C6-C7 155°; C6-C7-C8-C9 95°; C7-C8-C9-O10 -61°", "energy_above_the_lowest_kj_per_mol": 0.67}
{"conformer": "3", "shape": "C1-C2-C3-N4 129°; C2-C3-N4-C5 174°; C3-N4-C6-C7 136°; C6-C7-C8-C9 15°; C7-C8-C9-O10 -68°", "energy_above_the_lowest_kj_per_mol": 2.69}
{"conformer": "4", "shape": "C1-C2-C3-N4 125°; C2-C3-N4-C5 -67°; C3-N4-C6-C7 -131°; C6-C7-C8-C9 -14°; C7-C8-C9-O10 68°", "energy_above_the_lowest_kj_per_mol": 2.88}
{"conformer": "5", "shape": "C1-C2-C3-N4 -121°; C2-C3-N4-C5 -74°; C3-N4-C6-C7 -97°; C6-C7-C8-C9 6°; C7-C8-C9-O10 -64°", "energy_above_the_lowest_kj_per_mol": 9.28}

**C#CCC1C=CNC=C1**

{"conformer": "1", "shape": "C2-C3-C4-C5 -176°", "energy_above_the_lowest_kj_per_mol": 0.00}
{"conformer": "2", "shape": "C2-C3-C4-C5 -62°", "energy_above_the_lowest_kj_per_mol": 3.54}

**CO[C@@](O)(CC(C)C)c1ccc(C(F)(F)F)cc1**

{"conformer": "1", "shape": "C1-O2-C3-O4 59°; O2-C3-O4-H22 63°; O2-C3-C5-C6 180°; C3-C5-C6-C7 -92°; O2-C3-C9-C10 138°", "energy_above_the_lowest_kj_per_mol": 0.00}
{"conformer": "2", "shape": "C1-O2-C3-O4 53°; O2-C3-O4-H22 68°; O2-C3-C5-C6 67°; C3-C5-C6-C7 -71°; O2-C3-C9-C10 151°", "energy_above_the_lowest_kj_per_mol": 2.38}
{"conformer": "3", "shape": "C1-O2-C3-O4 56°; O2-C3-O4-H22 68°; O2-C3-C5-C6 -73°; C3-C5-C6-C7 64°; O2-C3-C9-C10 -44°", "energy_above_the_lowest_kj_per_mol": 3.10}
{"conformer": "4", "shape": "C1-O2-C3-O4 -65°; O2-C3-O4-H22 -56°; O2-C3-C5-C6 168°; C3-C5-C6-C7 -168°; O2-C3-C9-C10 143°", "energy_above_the_lowest_kj_per_mol": 4.80}
{"conformer": "5", "shape": "C1-O2-C3-O4 55°; O2-C3-O4-H22 -76°; O2-C3-C5-C6 170°; C3-C5-C6-C7 70°; O2-C3-C9-C10 147°", "energy_above_the_lowest_kj_per_mol": 7.86}

**C=Cc1cccc(OC(=O)[C@@]2(CO)C[C@@H](NCO)[C@@H]2S(N)(=O)=O)c1**

{"conformer": "1", "shape": "C1-C2-C3-C4 172°; C6-C7-O8-C9 70°; C7-O8-C9-O10 1°; O8-C9-C11-C12 -173°; C9-C11-C12-O13 -61°; hydrogen bond O13-H···O10 2.07 Å; hydrogen bond O18-H···O23 1.95 Å; hydrogen bond N21-H···O13 1.99 Å", "energy_above_the_lowest_kj_per_mol": 0.00}
{"conformer": "2", "shape": "C1-C2-C3-C4 -165°; C6-C7-O8-C9 124°; C7-O8-C9-O10 -1°; O8-C9-C11-C12 -60°; C9-C11-C12-O13 170°; hydrogen bond O13-H···O23 1.91 Å; hydrogen bond O18-H···O22 2.13 Å", "energy_above_the_lowest_kj_per_mol": 16.70}
{"conformer": "3", "shape": "C1-C2-C3-C4 -5°; C6-C7-O8-C9 -109°; C7-O8-C9-O10 5°; O8-C9-C11-C12 177°; C9-C11-C12-O13 179°; hydrogen bond N21-H···O13 2.14 Å; hydrogen bond N21-H···O18 2.16 Å", "energy_above_the_lowest_kj_per_mol": 26.91}
{"conformer": "4", "shape": "C1-C2-C3-C4 -179°; C6-C7-O8-C9 96°; C7-O8-C9-O10 -7°; O8-C9-C11-C12 -50°; C9-C11-C12-O13 -54°; hydrogen bond O13-H···O23 2.14 Å", "energy_above_the_lowest_kj_per_mol": 30.21}

**C=Cc1cccc(OC(=O)[C@@]2(CO)C[C@@H](NCO)[C@H]2S(N)(=O)=O)c1**

{"conformer": "1", "shape": "C1-C2-C3-C4 0°; C6-C7-O8-C9 65°; C7-O8-C9-O10 7°; O8-C9-C11-C12 -89°; C9-C11-C12-O13 -67°; hydrogen bond O18-H···O22 1.93 Å; hydrogen bond N21-H···O10 1.92 Å", "energy_above_the_lowest_kj_per_mol": 0.00}
{"conformer": "2", "shape": "C1-C2-C3-C4 4°; C6-C7-O8-C9 106°; C7-O8-C9-O10 -6°; O8-C9-C11-C12 24°; C9-C11-C12-O13 -75°; hydrogen bond N21-H···O10 2.05 Å", "energy_above_the_lowest_kj_per_mol": 7.88}
{"conformer": "3", "shape": "C1-C2-C3-C4 12°; C6-C7-O8-C9 113°; C7-O8-C9-O10 -5°; O8-C9-C11-C12 35°; C9-C11-C12-O13 175°; hydrogen bond N16-H···O23 2.14 Å; hydrogen bond N21-H···O18 1.92 Å", "energy_above_the_lowest_kj_per_mol": 15.02}
{"conformer": "4", "shape": "C1-C2-C3-C4 -174°; C6-C7-O8-C9 75°; C7-O8-C9-O10 8°; O8-C9-C11-C12 -111°; C9-C11-C12-O13 -67°; hydrogen bond O13-H···O10 2.12 Å; hydrogen bond N21-H···O10 2.23 Å", "energy_above_the_lowest_kj_per_mol": 18.49}
{"conformer": "5", "shape": "C1-C2-C3-C4 7°; C6-C7-O8-C9 64°; C7-O8-C9-O10 9°; O8-C9-C11-C12 -97°; C9-C11-C12-O13 -69°; hydrogen bond N21-H···O10 1.97 Å", "energy_above_the_lowest_kj_per_mol": 31.84}

**C=Cc1cccc(OC(=O)[C@@]2(CO)C[C@H](NCO)[C@@H]2S(N)(=O)=O)c1**

{"conformer": "1", "shape": "C1-C2-C3-C4 -180°; C6-C7-O8-C9 93°; C7-O8-C9-O10 -15°; O8-C9-C11-C12 28°; C9-C11-C12-O13 -65°; hydrogen bond N21-H···O13 1.93 Å", "energy_above_the_lowest_kj_per_mol": 0.00}
{"conformer": "2", "shape": "C1-C2-C3-C4 9°; C6-C7-O8-C9 72°; C7-O8-C9-O10 8°; O8-C9-C11-C12 106°; C9-C11-C12-O13 -58°; hydrogen bond O13-H···O23 2.05 Å; hydrogen bond N21-H···N16 2.27 Å", "energy_above_the_lowest_kj_per_mol": 1.44}
{"conformer": "3", "shape": "C1-C2-C3-C4 175°; C6-C7-O8-C9 67°; C7-O8-C9-O10 3°; O8-C9-C11-C12 -11°; C9-C11-C12-O13 -62°; hydrogen bond N21-H···O13 2.04 Å", "energy_above_the_lowest_kj_per_mol": 3.13}
{"conformer": "4", "shape": "C1-C2-C3-C4 169°; C6-C7-O8-C9 67°; C7-O8-C9-O10 -1°; O8-C9-C11-C12 -43°; C9-C11-C12-O13 177°; hydrogen bond O13-H···O23 1.87 Å; hydrogen bond N16-H···O13 2.25 Å; hydrogen bond O18-H···O22 2.00 Å", "energy_above_the_lowest_kj_per_mol": 4.08}
{"conformer": "5", "shape": "C1-C2-C3-C4 -178°; C6-C7-O8-C9 104°; C7-O8-C9-O10 -9°; O8-C9-C11-C12 -57°; C9-C11-C12-O13 -55°; hydrogen bond O13-H···O22 2.14 Å", "energy_above_the_lowest_kj_per_mol": 8.17}